## Computed bond lengths and angles (gas phase, atoms numbered as in the SMILES, hydrogens last)

### O=C(O)N(c1ccccc1)C(F)(F)F

| bond | length (Å) |
| --- | --- |
| O1=C2 | 1.201 |
| C2-O3 | 1.345 |
| C2-N4 | 1.382 |
| N4-C5 | 1.439 |
| C5:C6 | 1.387 |
| C6:C7 | 1.389 |
| C7:C8 | 1.391 |
| C8:C9 | 1.391 |
| C9:C10 | 1.390 |
| N4-C11 | 1.423 |
| C11-F12 | 1.335 |
| C11-F13 | 1.324 |
| C11-F14 | 1.329 |
| C10:C5 | 1.389 |

| angle | value (degrees) |
| --- | --- |
| O1-C2-O3 | 124.4 |
| O1-C2-N4 | 125.1 |
| O3-C2-N4 | 110.5 |
| C2-N4-C5 | 121.7 |
| C2-N4-C11 | 117.3 |
| C5-N4-C11 | 119.2 |
| N4-C5-C6 | 119.3 |
| N4-C5-C10 | 119.7 |
| C6-C5-C10 | 121.0 |
| C5-C6-C7 | 119.4 |
| C6-C7-C8 | 120.1 |
| C7-C8-C9 | 120.1 |
| C8-C9-C10 | 120.0 |
| C9-C10-C5 | 119.4 |

### N#C[C@](O)(C[C@H]1CO1)[C@H]1CO1

| bond | length (Å) |
| --- | --- |
| N1#C2 | 1.156 |
| C2-C3 | 1.487 |
| C3-O4 | 1.404 |
| C3-C5 | 1.528 |
| C5-C6 | 1.499 |
| C6-C7 | 1.460 |
| C7-O8 | 1.431 |
| C3-C9 | 1.522 |
| C9-C10 | 1.455 |
| C10-O11 | 1.442 |
| O8-C6 | 1.434 |
| O11-C9 | 1.426 |

| angle | value (degrees) |
| --- | --- |
| N1-C2-C3 | 178.3 |
| C2-C3-O4 | 110.0 |
| C2-C3-C5 | 109.3 |
| C2-C3-C9 | 108.0 |
| O4-C3-C5 | 107.3 |
| O4-C3-C9 | 110.5 |
| C5-C3-C9 | 111.8 |
| C3-C5-C6 | 113.3 |
| C5-C6-C7 | 121.0 |
| C5-C6-O8 | 115.6 |
| C7-C6-O8 | 59.3 |
| C6-C7-O8 | 59.5 |
| C7-O8-C6 | 61.3 |
| C3-C9-C10 | 119.8 |

### N#C[C@](O)(C[C@H]1CO1)[C@@H]1CO1

| bond | length (Å) |
| --- | --- |
| N1#C2 | 1.156 |
| C2-C3 | 1.477 |
| C3-O4 | 1.408 |
| C3-C5 | 1.536 |
| C5-C6 | 1.500 |
| C6-C7 | 1.461 |
| C7-O8 | 1.430 |
| C3-C9 | 1.526 |
| C9-C10 | 1.456 |
| C10-O11 | 1.444 |
| O8-C6 | 1.434 |
| O11-C9 | 1.427 |

| angle | value (degrees) |
| --- | --- |
| N1-C2-C3 | 176.9 |
| C2-C3-O4 | 107.6 |
| C2-C3-C5 | 109.8 |
| C2-C3-C9 | 108.5 |
| O4-C3-C5 | 110.0 |
| O4-C3-C9 | 110.0 |
| C5-C3-C9 | 110.9 |
| C3-C5-C6 | 114.5 |
| C5-C6-C7 | 121.0 |
| C5-C6-O8 | 116.1 |
| C7-C6-O8 | 59.2 |
| C6-C7-O8 | 59.5 |
| C7-O8-C6 | 61.3 |
| C3-C9-C10 | 120.1 |

### N#C[C@](O)(C[C@@H]1CO1)[C@@H]1CO1

| bond | length (Å) |
| --- | --- |
| N1#C2 | 1.156 |
| C2-C3 | 1.483 |
| C3-O4 | 1.414 |
| C3-C5 | 1.530 |
| C5-C6 | 1.500 |
| C6-C7 | 1.460 |
| C7-O8 | 1.430 |
| C3-C9 | 1.516 |
| C9-C10 | 1.459 |
| C10-O11 | 1.436 |
| O8-C6 | 1.434 |
| O11-C9 | 1.428 |

| angle | value (degrees) |
| --- | --- |
| N1-C2-C3 | 178.7 |
| C2-C3-O4 | 109.7 |
| C2-C3-C5 | 108.4 |
| C2-C3-C9 | 110.3 |
| O4-C3-C5 | 107.0 |
| O4-C3-C9 | 108.8 |
| C5-C3-C9 | 112.6 |
| C3-C5-C6 | 112.7 |
| C5-C6-C7 | 120.5 |
| C5-C6-O8 | 115.9 |
| C7-C6-O8 | 59.2 |
| C6-C7-O8 | 59.5 |
| C7-O8-C6 | 61.3 |
| C3-C9-C10 | 123.4 |